## Vibrations (computed, gas phase, harmonic)

### COc1c(OC(F)(F)F)nnc(N)c1[C@@H](C=O)CCO, C10H12F3N3O4

Harmonic vibrations (cm^-1): 14, 44, 57, 71, 76, 92, 102, 128, 137, 156, 170, 181, 190, 213, 221, 271, 294, 309, 326, 339, 382, 399, 409, 460, 499, 513, 523, 532, 557, 587, 605, 626, 650, 681, 704, 723, 761, 796, 805, 839, 849, 910, 945, 960, 1024, 1059, 1077, 1097, 1112, 1129, 1166, 1181, 1192, 1207, 1215, 1248, 1252, 1262, 1269, 1285, 1316, 1347, 1369, 1380, 1389, 1416, 1424, 1459, 1468, 1488, 1501, 1506, 1517, 1522, 1608, 1631, 1674, 1783, 2919, 3029, 3046, 3052, 3054, 3094, 3108, 3148, 3173, 3508, 3640, 3840
Zero-point energy: 147.7 kcal/mol
Entropy at 298.15 K (vibrations below 60 cm^-1 counted as 60): 600.0 J/(mol K)
Rotational constants (GHz): 0.587, 0.210, 0.176

### C=CC/C(O)=C/C, C6H10O

Harmonic vibrations (cm^-1): 71, 86, 112, 190, 247, 303, 364, 401, 443, 552, 585, 710, 800, 852, 923, 947, 949, 1014, 1029, 1060, 1109, 1124, 1208, 1245, 1304, 1324, 1347, 1375, 1425, 1454, 1478, 1500, 1502, 1687, 1768, 3031, 3036, 3090, 3101, 3140, 3140, 3157, 3185, 3237, 3788
Zero-point energy: 92.1 kcal/mol
Entropy at 298.15 K (vibrations below 60 cm^-1 counted as 60): 374.1 J/(mol K)
Rotational constants (GHz): 7.121, 1.345, 1.218

### C=CC/C(O)=C\C, C6H10O

Harmonic vibrations (cm^-1): 68, 92, 127, 234, 249, 254, 402, 420, 443, 527, 553, 661, 837, 846, 919, 947, 949, 1008, 1029, 1063, 1105, 1134, 1222, 1270, 1284, 1304, 1325, 1408, 1433, 1454, 1479, 1492, 1510, 1686, 1764, 3034, 3038, 3087, 3116, 3131, 3141, 3157, 3167, 3237, 3785
Zero-point energy: 92.1 kcal/mol
Entropy at 298.15 K (vibrations below 60 cm^-1 counted as 60): 373.0 J/(mol K)
Rotational constants (GHz): 5.142, 1.529, 1.258